Bond dissociation enthalpies of CC(=O)OC1CCCC1CO (calculated, isolated molecules, 298.15 K, machine-learned potential, ±0.5 kcal/mol)

bond	radicals formed	bond dissociation enthalpy (kcal/mol)
C-C	methyl radical ([CH3]) + O=[C]OC1CCCC1CO	95.0
C-O	acetyl radical (C[C]=O) + [O]C1CCCC1CO	101.3
C-O	CC([O])=O + OCC1[CH]CCC1	91.1
C-C	CC(=O)OC1[CH]CCC1 + [CH2]O	87.5
C-O	[CH2]C1CCCC1OC(C)=O + hydroxyl radical ([OH])	96.9
C-H	[CH2]C(=O)OC1CCCC1CO + hydrogen atom ([H])	98.5
C-H	CC(=O)O[C]1CCCC1CO + hydrogen atom ([H])	98.5
C-H	CC(=O)OC1[CH]CCC1CO + hydrogen atom ([H])	98.0
C-H	CC(=O)OC1C[CH]CC1CO + hydrogen atom ([H])	96.9
C-H	CC(=O)OC1CC[CH]C1CO + hydrogen atom ([H])	97.2
C-H	CC(=O)OC1CCC[C]1CO + hydrogen atom ([H])	95.5
C-H	CC(=O)OC1CCCC1[CH]O + hydrogen atom ([H])	92.5
O-H	CC(=O)OC1CCCC1C[O] + hydrogen atom ([H])	106.3